## Conformers of C[C@H]1C[C@H](S(C)(=O)=O)C(=O)O1 (calculated, isolated molecules, atoms numbered as in the SMILES, hydrogens last, ±0.1 kcal/mol)

conformer: shape, ΔE (kcal/mol)
- 1: C3-C4-S5-C6 -177°, 0.00
- 2: C3-C4-S5-C6 -178°, 1.61
- 3: C3-C4-S5-C6 -83°, 4.52
- 4: C3-C4-S5-C6 74°, 5.16
- 5: C3-C4-S5-C6 59°, 7.01